Electron affinities of radicals, calculated (isolated molecules, 298.15 K, from a machine-learned potential, ±0.5 kcal/mol)

| radical | anion | electron affinity (kcal/mol) |
| --- | --- | --- |
| CP(C)CCC[NH] | CP(C)CCC[NH-] | 20.2 |
| COP(=O)(CC[NH])OC | COP(=O)(CC[NH-])OC | 27.9 |
| CP(C)CCCC[O] | CP(C)CCCC[O-] | 47.0 |